Isomers of C7H11BrN2O (computed, gas phase, 298.15 K, from a machine-learned potential, ±0.009 eV):

isomer: enthalpy above the lowest of these (eV)
CO[C@H]1C[C@H](Br)NC[C@@H]1C#N: 0.000
CO[C@H]1C[C@H](Br)NC[C@H]1C#N: 0.009
CO[C@H]1C[C@@H](Br)NC[C@H]1C#N: 0.100
CO[C@H]1C[C@@H](Br)NC[C@@H]1C#N: 0.240